Computed bond dissociation enthalpy by substituent (gas phase, 298.15 K, from a machine-learned potential, ±2 kJ/mol):

substituent: molecule, product, bond dissociation enthalpy (kJ/mol)
- difluoromethyl: N#CC(CC(F)F)N=O, N#C[CH]N=O + [CH2]C(F)F, 250.5
- cyanomethyl: N#CCCC(C#N)N=O, [CH2]CC#N + N#C[CH]N=O, 248.7
- H: CC(C#N)N=O, [CH3] + N#C[CH]N=O, 253.3
- formyl: N#CC(CC=O)N=O, N#C[CH]N=O + [CH2]C=O, 220.3
- chloro: N#CC(CCl)N=O, N#C[CH]N=O + [CH2]Cl, 231.7
- 4-chlorophenyl: N#CC(Cc1ccc(Cl)cc1)N=O, N#C[CH]N=O + [CH2]c1ccc(Cl)cc1, 200.0

- oxiranyl: C=C=CCC1CO1, [CH]=C=CCC1CO1 + [H], 376.8
- phenoxy: C=C=CCOc1ccccc1, [CH]=C=CCOc1ccccc1 + [H], 377.6
- benzyl: C=C=CCCc1ccccc1, [CH]=C=CCCc1ccccc1 + [H], 377.0
- isopropyl: C=C=CCC(C)C, [CH]=C=CCC(C)C + [H], 376.0
- formyl: C=C=CCC=O, [CH]=C=CCC=O + [H], 374.9
- silyl: C=C=CC[SiH3], [CH]=C=CC[SiH3] + [H], 371.3
- phenyl: C=C=CCc1ccccc1, [CH]=C=CCc1ccccc1 + [H], 376.7
- hydroxymethyl: C=C=CCCO, [CH]=C=CCCO + [H], 371.0
- cyclobutyl: C=C=CCC1CCC1, [CH]=C=CCC1CCC1 + [H], 376.3
- cyanomethyl: C=C=CCCC#N, [CH]=C=CCCC#N + [H], 377.9
- carbamoyl: C=C=CCC(N)=O, [CH]=C=CCC(N)=O + [H], 372.8
- amino: C=C=CCN, [CH]=C=CCN + [H], 377.1

- phenyl: C=CC1CC(=O)N(c2ccccc2)C1, C=C[C]1CC(=O)N(c2ccccc2)C1 + [H], 348.7
- amino: C=CC1CC(=O)N(N)C1, C=C[C]1CC(=O)N(N)C1 + [H], 348.6
- ethyl: C=CC1CC(=O)N(CC)C1, C=C[C]1CC(=O)N(CC)C1 + [H], 347.3
- trifluoromethyl: C=CC1CC(=O)N(C(F)(F)F)C1, C=C[C]1CC(=O)N(C(F)(F)F)C1 + [H], 350.1
- methylsulfonyl: C=CC1CC(=O)N(S(C)(=O)=O)C1, C=C[C]1CC(=O)N(S(C)(=O)=O)C1 + [H], 350.2
- cyano: C=CC1CC(=O)N(C#N)C1, C=C[C]1CC(=O)N(C#N)C1 + [H], 349.7
- formyl: C=CC1CC(=O)N(C=O)C1, C=C[C]1CC(=O)N(C=O)C1 + [H], 345.1
- mercapto: C=CC1CC(=O)N(S)C1, C=C[C]1CC(=O)N(S)C1 + [H], 349.0
- ethynyl: C#CN1CC(C=C)CC1=O, C#CN1C[C](C=C)CC1=O + [H], 348.3
- benzyl: C=CC1CC(=O)N(Cc2ccccc2)C1, C=C[C]1CC(=O)N(Cc2ccccc2)C1 + [H], 347.6
- tert-butyl: C=CC1CC(=O)N(C(C)(C)C)C1, C=C[C]1CC(=O)N(C(C)(C)C)C1 + [H], 348.3
- aminomethyl: C=CC1CC(=O)N(CN)C1, C=C[C]1CC(=O)N(CN)C1 + [H], 348.8